Reaction energies (computed, isolated molecules, 298.15 K, ±0.03 eV):

reaction	type	ΔH (eV)	Gibbs energy of reaction (eV)
C=CNC(=O)C(N)N + water, O = NC(N)C(=O)NCCO	reverse of the loss of water	-0.249	0.250
ethanol, CCO + CNC(=O)C(N)N = NC(N)C(=O)NCCO + methane, C	reverse of the exchange of groups with methane	-0.218	-0.069
FC(F)(F)OC=COCCl + hydrogen chloride, Cl = COC=COC(F)(F)F + chlorine, ClCl	reverse of the chlorination of a saturated carbon	1.301	1.281
COC(Cl)COC(F)(F)F = COC=COC(F)(F)F + hydrogen chloride, Cl	reverse of the addition of hydrogen chloride to the C=C bond	0.806	0.343
C#CCCCNCC=C = C#CCC=CNCC=C + hydrogen, [H][H]	reverse of the hydrogenation of the C=C bond	1.028	0.666
C#CCCC(Cl)NCC=C = C#CCC=CNCC=C + hydrogen chloride, Cl	reverse of the addition of hydrogen chloride to the C=C bond	0.730	0.277
[SiH3]CSSCCl + hydrogen chloride, Cl = CSSC[SiH3] + chlorine, ClCl	reverse of the chlorination of a saturated carbon	1.182	1.150
methanethiol, CS + [SiH3]CS = CSSC[SiH3] + hydrogen, [H][H]	reverse of the cleavage of the disulfide with hydrogen	0.198	0.330